**Conformers of CO/C(=C\c1ccc(C)cc1)C1CC1 (computed, gas phase, atoms numbered as in the SMILES, hydrogens last, ±0.1 kcal/mol)**

| conformer | shape | ΔE (kcal/mol) |
| --- | --- | --- |
| 1 | C1-O2-C3-C4 -160°; C3-C4-C5-C6 -4°; O2-C3-C12-C13 145° | 0.00 |
| 2 | C1-O2-C3-C4 -159°; C3-C4-C5-C6 -7°; O2-C3-C12-C13 146° | 0.00 |
| 3 | C1-O2-C3-C4 150°; C3-C4-C5-C6 -168°; O2-C3-C12-C13 161° | 0.04 |
| 4 | C1-O2-C3-C4 158°; C3-C4-C5-C6 5°; O2-C3-C12-C13 158° | 0.05 |
| 5 | C1-O2-C3-C4 76°; C3-C4-C5-C6 21°; O2-C3-C12-C13 -86° | 1.36 |